**Calculated bond dissociation enthalpies (gas phase, 298.15 K, ±2 kJ/mol)**

CC(=O)ON1CCC(S(C)(=O)=O)CC1=O:

bond: radicals formed; bond dissociation enthalpy (kJ/mol)
- N-O: CC([O])=O + CS(=O)(=O)C1CC[N]C(=O)C1; 256.7
- C-S: CC(=O)ON1CC[CH]CC1=O + C[S](=O)=O; 297.9
- C-S: CC(=O)ON1CCC([S](=O)=O)CC1=O + [CH3] (methyl radical); 302.9
- C-O: C[C]=O (acetyl radical) + CS(=O)(=O)C1CCN([O])C(=O)C1; 308.1
- C-H: CC(=O)ON1[CH]CC(S(C)(=O)=O)CC1=O + [H] (hydrogen atom); 393.0
- C-C: [CH3] (methyl radical) + CS(=O)(=O)C1CCN(O[C]=O)C(=O)C1; 403.7
- C-H: CC(=O)ON1CCC(S(C)(=O)=O)[CH]C1=O + [H] (hydrogen atom); 404.0
- C-H: CC(=O)ON1CC[C](S(C)(=O)=O)CC1=O + [H] (hydrogen atom); 409.0
- C-H: [CH2]C(=O)ON1CCC(S(C)(=O)=O)CC1=O + [H] (hydrogen atom); 414.7
- C-H: CC(=O)ON1C[CH]C(S(C)(=O)=O)CC1=O + [H] (hydrogen atom); 415.5
- C-H: [CH2]S(=O)(=O)C1CCN(OC(C)=O)C(=O)C1 + [H] (hydrogen atom); 437.3

CC(=O)ON1CCC(S)CC1=O:

- N-O: CC([O])=O + O=C1CC(S)CC[N]1; 254.7
- C-O: C[C]=O (acetyl radical) + [O]N1CCC(S)CC1=O; 305.6
- C-S: CC(=O)ON1CC[CH]CC1=O + [SH] (sulfanyl radical); 310.5
- S-H: CC(=O)ON1CCC([S])CC1=O + [H] (hydrogen atom); 368.0
- C-H: CC(=O)ON1[CH]CC(S)CC1=O + [H] (hydrogen atom); 386.6
- C-H: CC(=O)ON1CC[C](S)CC1=O + [H] (hydrogen atom); 395.0
- C-H: CC(=O)ON1CCC(S)[CH]C1=O + [H] (hydrogen atom); 397.5
- C-C: [CH3] (methyl radical) + O=[C]ON1CCC(S)CC1=O; 401.9
- C-H: [CH2]C(=O)ON1CCC(S)CC1=O + [H] (hydrogen atom); 414.7
- C-H: CC(=O)ON1C[CH]C(S)CC1=O + [H] (hydrogen atom); 415.0

CC(C)(C)C1CCN(C(=O)O)C(=O)C1:

- C-C: C[C](C)C (tert-butyl radical) + O=C(O)N1CC[CH]CC1=O; 348.8
- C-C: [CH3] (methyl radical) + C[C](C)C1CCN(C(=O)O)C(=O)C1; 361.6
- C-H: CC(C)(C)C1[CH]C(=O)N(C(=O)O)CC1 + [H] (hydrogen atom); 384.6
- C-H: CC(C)(C)C1C[CH]N(C(=O)O)C(=O)C1 + [H] (hydrogen atom); 395.9
- C-H: CC(C)(C)[C]1CCN(C(=O)O)C(=O)C1 + [H] (hydrogen atom); 401.6
- C-H: CC(C)(C)C1[CH]CN(C(=O)O)C(=O)C1 + [H] (hydrogen atom); 412.2
- C-H: [CH2]C(C)(C)C1CCN(C(=O)O)C(=O)C1 + [H] (hydrogen atom); 425.3
- C-N: CC(C)(C)C1CC[N]C(=O)C1 + O=[C]O; 440.3
- O-H: CC(C)(C)C1CCN(C([O])=O)C(=O)C1 + [H] (hydrogen atom); 471.3
- C-O: CC(C)(C)C1CCN([C]=O)C(=O)C1 + [OH] (hydroxyl radical); 475.2

CC(C)(C)C1CCN(CN)C(=O)C1:

- C-N: [CH2]N1CCC(C(C)(C)C)CC1=O + [NH2] (amino radical); 344.4
- C-C: C[C](C)C (tert-butyl radical) + NCN1CC[CH]CC1=O; 351.7
- C-C: [CH3] (methyl radical) + C[C](C)C1CCN(CN)C(=O)C1; 361.4
- C-N: CC(C)(C)C1CC[N]C(=O)C1 + [CH2]N; 373.8
- C-H: CC(C)(C)C1C[CH]N(CN)C(=O)C1 + [H] (hydrogen atom); 378.6
- C-H: CC(C)(C)C1[CH]C(=O)N(CN)CC1 + [H] (hydrogen atom); 390.1
- C-H: CC(C)(C)C1CCN([CH]N)C(=O)C1 + [H] (hydrogen atom); 392.5
- C-H: CC(C)(C)[C]1CCN(CN)C(=O)C1 + [H] (hydrogen atom); 406.7
- C-H: CC(C)(C)C1[CH]CN(CN)C(=O)C1 + [H] (hydrogen atom); 414.7
- N-H: CC(C)(C)C1CCN(C[NH])C(=O)C1 + [H] (hydrogen atom); 425.0
- C-H: [CH2]C(C)(C)C1CCN(CN)C(=O)C1 + [H] (hydrogen atom); 426.0

CC(C)(C)C1CCN(Cc2ccccc2)C(=O)C1:

- C-N: CC(C)(C)C1CC[N]C(=O)C1 + [CH2]c1ccccc1 (benzyl radical); 342.9
- C-C: C[C](C)C (tert-butyl radical) + O=C1C[CH]CCN1Cc1ccccc1; 352.7
- C-C: [CH3] (methyl radical) + C[C](C)C1CCN(Cc2ccccc2)C(=O)C1; 360.5
- C-H: CC(C)(C)C1CCN([CH]c2ccccc2)C(=O)C1 + [H] (hydrogen atom); 368.8
- C-H: CC(C)(C)C1C[CH]N(Cc2ccccc2)C(=O)C1 + [H] (hydrogen atom); 382.5
- C-H: CC(C)(C)C1[CH]C(=O)N(Cc2ccccc2)CC1 + [H] (hydrogen atom); 390.8
- C-C: [CH2]N1CCC(C(C)(C)C)CC1=O + [c]1ccccc1 (phenyl radical); 405.3
- C-H: CC(C)(C)[C]1CCN(Cc2ccccc2)C(=O)C1 + [H] (hydrogen atom); 406.2
- C-H: CC(C)(C)C1[CH]CN(Cc2ccccc2)C(=O)C1 + [H] (hydrogen atom); 415.2
- C-H: [CH2]C(C)(C)C1CCN(Cc2ccccc2)C(=O)C1 + [H] (hydrogen atom); 425.4
- C-H: CC(C)(C)C1CCN(Cc2[c]cccc2)C(=O)C1 + [H] (hydrogen atom); 470.4
- C-H: CC(C)(C)C1CCN(Cc2c[c]ccc2)C(=O)C1 + [H] (hydrogen atom); 470.7
- C-H: CC(C)(C)C1CCN(Cc2cc[c]cc2)C(=O)C1 + [H] (hydrogen atom); 471.8

CC(C)(C)C1CCN(Cl)C(=O)C1:

- Cl-N: CC(C)(C)C1CC[N]C(=O)C1 + [Cl] (chlorine atom); 264.4
- C-C: C[C](C)C (tert-butyl radical) + O=C1C[CH]CCN1Cl; 352.6
- C-C: [CH3] (methyl radical) + C[C](C)C1CCN(Cl)C(=O)C1; 359.4
- C-H: CC(C)(C)C1C[CH]N(Cl)C(=O)C1 + [H] (hydrogen atom); 390.3
- C-H: CC(C)(C)C1[CH]C(=O)N(Cl)CC1 + [H] (hydrogen atom); 391.4
- C-H: CC(C)(C)[C]1CCN(Cl)C(=O)C1 + [H] (hydrogen atom); 407.8
- C-H: CC(C)(C)C1[CH]CN(Cl)C(=O)C1 + [H] (hydrogen atom); 417.2
- C-H: [CH2]C(C)(C)C1CCN(Cl)C(=O)C1 + [H] (hydrogen atom); 427.1

CC(C)(C)C1CCN(S(C)(=O)=O)C(=O)C1:

- N-S: CC(C)(C)C1CC[N]C(=O)C1 + C[S](=O)=O; 315.0
- C-S: CC(C)(C)C1CCN([S](=O)=O)C(=O)C1 + [CH3] (methyl radical); 317.7
- C-C: C[C](C)C (tert-butyl radical) + CS(=O)(=O)N1CC[CH]CC1=O; 348.1
- C-C: [CH3] (methyl radical) + C[C](C)C1CCN(S(C)(=O)=O)C(=O)C1; 359.2
- C-H: CC(C)(C)C1[CH]C(=O)N(S(C)(=O)=O)CC1 + [H] (hydrogen atom); 385.6
- C-H: CC(C)(C)C1C[CH]N(S(C)(=O)=O)C(=O)C1 + [H] (hydrogen atom); 394.5
- C-H: CC(C)(C)[C]1CCN(S(C)(=O)=O)C(=O)C1 + [H] (hydrogen atom); 400.5
- C-H: CC(C)(C)C1[CH]CN(S(C)(=O)=O)C(=O)C1 + [H] (hydrogen atom); 412.7
- C-H: [CH2]C(C)(C)C1CCN(S(C)(=O)=O)C(=O)C1 + [H] (hydrogen atom); 426.0
- C-H: [CH2]S(=O)(=O)N1CCC(C(C)(C)C)CC1=O + [H] (hydrogen atom); 435.7

CC(C)(C)C1CCN(S)C(=O)C1:

- N-S: CC(C)(C)C1CC[N]C(=O)C1 + [SH] (sulfanyl radical); 288.1
- S-H: CC(C)(C)C1CCN([S])C(=O)C1 + [H] (hydrogen atom); 316.8
- C-C: C[C](C)C (tert-butyl radical) + O=C1C[CH]CCN1S; 352.6
- C-C: [CH3] (methyl radical) + C[C](C)C1CCN(S)C(=O)C1; 360.4
- C-H: CC(C)(C)C1C[CH]N(S)C(=O)C1 + [H] (hydrogen atom); 385.5
- C-H: CC(C)(C)C1[CH]C(=O)N(S)CC1 + [H] (hydrogen atom); 388.9
- C-H: CC(C)(C)[C]1CCN(S)C(=O)C1 + [H] (hydrogen atom); 407.2
- C-H: CC(C)(C)C1[CH]CN(S)C(=O)C1 + [H] (hydrogen atom); 416.3
- C-H: [CH2]C(C)(C)C1CCN(S)C(=O)C1 + [H] (hydrogen atom); 425.5